Calculated enthalpies of isomers (gas phase, 298.15 K)

C12H20S2 (±0.03 eV):

isomer: ΔH relative to the lowest isomer listed (eV)
C1CS[C@H]2[C@H](C1)CC[C@@H]1CCSC[C@@H]12: 0.000
C1CC[C@H]2C[C@@H]3SCSC[C@@H]3C[C@@H]2C1: 0.012
C1CC[C@]23CCCS[C@H]2CCS[C@H]3C1: 0.099
C1CC[C@]23CCSC[C@@H]2SCC[C@@H]3C1: 0.179
C1CC[C@H]2SC[C@H]3CCSC[C@H]3[C@@H]2C1: 0.230
CC[C@H]1SC[C@@H]2CC[C@H]3SCCC[C@]213: 0.319
C1CC[C@H]2SCC[C@H]3CCC[C@]32SC1: 0.513

C13H12F3N (±0.03 eV):

CC(C)c1ccc2ccc(C(F)(F)F)cc2n1: 0.000
CC(C)c1ccc2ccc(C(F)(F)F)nc2c1: 0.137
N#Cc1ccc([C@H]2CC[C@@H](C(F)(F)F)C2)cc1: 0.338

C7H11NO5S (±0.03 eV):

CC(=O)N[C@H]1C[C@@H](S(C)(=O)=O)C(=O)O1: 0.000
CC(=O)N[C@H]1C[C@H](S(C)(=O)=O)OC1=O: 0.260
CC(=O)ON1C[C@H](S(C)(=O)=O)CC1=O: 1.809

C8H19NOSi (±0.009 eV):

CC(C)C/C(=N\O)[Si](C)(C)C: 0.000
CC(C)C/C(=N/O)[Si](C)(C)C: 0.011

C10H11F4N5O5 (±0.015 eV):

C=CC(F)(F)[C@](F)(C=C)OCOc1nnnn1C(=O)O[C@@H](F)NO: 0.000
C=CC(F)(F)[C@](F)(C=C)OCOc1nnnn1C(=O)O[C@H](F)NO: 0.025

C10H17N3 (±0.01 eV):

C[C@H](c1cc[nH]c1)[C@@H]1CCNCN1: 0.000
C[C@H](c1cc[nH]c1)[C@H]1CCNCN1: 0.004

C9H12O3 (±0.01 eV):

CO/C=C/C=C/C=C/CC(=O)O: 0.000
CO/C=C/C=C/C=C\CC(=O)O: 0.042
CO/C=C/C=C\C=C/CC(=O)O: 0.090
CO/C=C/C=C\C=C\CC(=O)O: 0.105

C5H8BrNO2 (±0.018 eV):

NC(=O)[C@H]1CO[C@H](Br)C1: 0.000
C/N=C(\CBr)CC(=O)O: 0.361
COC(C#N)(CBr)OC: 1.715